## Isomers (computed, isolated molecules, 298.15 K)

### C12H12O (±1 kJ/mol)

| isomer | enthalpy above the lowest of these (kJ/mol) |
| --- | --- |
| C=C(/C=C/c1ccccc1)C(C)=O | 0.0 |
| C=C(/C=C\c1ccccc1)C(C)=O | 12.4 |

### C11H9F3N2 (±3 kJ/mol)

| isomer | enthalpy above the lowest of these (kJ/mol) |
| --- | --- |
| FC(F)(F)[C@@H]1CCc2cc3c[nH]nc3cc21 | 0.0 |
| N#C[C@@H]1C[C@@H]1Cc1cnccc1C(F)(F)F | 104.7 |

### C8H7NO (±0.8 kJ/mol)

| isomer | enthalpy above the lowest of these (kJ/mol) |
| --- | --- |
| C=C/C=C(\C=C)C(=O)C#N | 0.0 |
| C=C/C=C(/C=C)C(=O)C#N | 13.7 |

### C10H20BClFN3O4S (±1.3 kJ/mol)

| isomer | enthalpy above the lowest of these (kJ/mol) |
| --- | --- |
| CNN[C@@]1(F)OC[C@@H]2C[C@@H](Cl)CC[C@H](NO)S[C@@]21B(O)O | 0.0 |
| CNN[C@@]1(F)OC[C@@H]2C[C@H](Cl)CC[C@@H](NO)S[C@@]21B(O)O | 0.8 |
| CNN[C@@]1(F)OC[C@@H]2C[C@@H](Cl)CC[C@@H](NO)S[C@@]21B(O)O | 10.8 |
| CNN[C@@]1(F)OC[C@@H]2C[C@H](Cl)CC[C@@H](NO)S[C@]21B(O)O | 18.6 |

### C16H26N4O4 (±1.4 kJ/mol)

| isomer | enthalpy above the lowest of these (kJ/mol) |
| --- | --- |
| N[C@@H]1CCCC[C@H]1C(=O)CON[C@H](Cc1cnccn1)OCCO | 0.0 |
| N[C@@H]1CCCC[C@@H]1C(=O)CON[C@H](Cc1cnccn1)OCCO | 0.0 |
| N[C@@H]1CCCC[C@H]1C(=O)CON[C@@H](Cc1cnccn1)OCCO | 3.6 |
| N[C@@H]1CCCC[C@@H]1C(=O)CON[C@@H](Cc1cnccn1)OCCO | 4.3 |

### C11H12O3S (±1 kJ/mol)

| isomer | enthalpy above the lowest of these (kJ/mol) |
| --- | --- |
| C=CO[C@@H](/C=C/c1cccs1)C(=O)OC | 0.0 |
| C=CO[C@@H](/C=C\c1cccs1)C(=O)OC | 6.5 |

### C12H13F3N2O2S (±1.3 kJ/mol)

| isomer | enthalpy above the lowest of these (kJ/mol) |
| --- | --- |
| C=C([C@@H]1CC[C@H]1NS(=O)(=O)c1ccccn1)C(F)(F)F | 0.0 |
| C=C([C@@H]1CC[C@@H]1NS(=O)(=O)c1ccccn1)C(F)(F)F | 5.2 |

### C7H9F3O2 (±0.9 kJ/mol)

| isomer | enthalpy above the lowest of these (kJ/mol) |
| --- | --- |
| O=C[C@@H]1CCC[C@H](C(F)(F)F)O1 | 0.0 |
| O=C[C@@H]1CCC[C@@H](C(F)(F)F)O1 | 7.9 |